## Calculated geometry and vibrations (isolated molecules, Å, at the energy minimum)

### N#C[C@@H]1CS[C@H]2S[C@@]2(Cl)[C@H]1S(N)(=O)=O, C6H7ClN2O2S3

21
N#C[C@@H]1CS[C@H]2S[C@@]2(Cl)[C@H]1S(N)(=O)=O C6H7ClN2O2S3
N -0.179 -0.712 -3.374
C -1.452 0.690 0.346
H 0.122 -2.909 -0.555
C 0.047 -0.753 -2.241
S -2.041 -2.037 -0.357
H 2.567 2.412 0.139
C -0.261 -1.989 -0.119
C -2.418 -0.444 0.321
S 1.167 0.986 1.128
H 0.126 1.358 -0.909
H 3.301 0.957 0.553
S -1.861 0.053 1.980
H -3.437 -0.161 0.093
C 0.371 -0.779 -0.809
C -0.020 0.572 -0.170
H 1.456 -0.870 -0.737
O 0.660 2.128 1.811
H -0.018 -1.968 0.942
Cl -2.139 2.265 -0.070
O 1.545 -0.206 1.817
N 2.464 1.409 0.212

Harmonic vibrations (cm^-1): 44, 64, 101, 114, 132, 157, 199, 208, 235, 248, 277, 301, 326, 336, 369, 386, 420, 468, 507, 567, 578, 614, 642, 654, 681, 725, 767, 800, 828, 872, 892, 937, 967, 1030, 1054, 1090, 1106, 1189, 1198, 1237, 1253, 1259, 1305, 1322, 1354, 1367, 1420, 1467, 1595, 2294, 3064, 3082, 3102, 3143, 3168, 3528, 3640
Zero-point energy: 3.762 eV
Entropy at 298.15 K (vibrations below 60 cm^-1 counted as 60): 494.9 J/(mol K)
Rotational constants (GHz): 0.565, 0.453, 0.381

### CS(=O)(=O)/C=C/C=C/C=C/c1ccccc1, C13H14O2S

30
CS(=O)(=O)/C=C/C=C/C=C/c1ccccc1 C13H14O2S
H -4.959 1.365 2.981
C -3.160 0.423 2.311
H -2.947 1.204 1.596
C -4.596 -0.474 4.029
C -1.073 -0.813 1.647
C -2.600 -1.654 3.384
H 0.500 1.515 -1.260
H -1.194 0.915 0.432
C 0.591 -0.202 -0.039
H -0.475 -1.692 1.866
H -1.936 -2.501 3.497
C -4.299 0.517 3.095
C 2.290 0.364 -1.705
S 4.335 0.794 -3.393
C 2.792 1.163 -2.658
H 3.417 1.233 -5.520
C 3.915 0.384 -5.059
O 4.865 -0.385 -2.773
C -0.631 0.025 0.689
H 1.162 -1.090 0.212
C -3.742 -1.561 4.170
H -3.963 -2.334 4.892
C 1.058 0.622 -1.001
H 3.282 -0.498 -5.060
H -5.485 -0.397 4.639
C -2.289 -0.667 2.443
H 2.852 -0.525 -1.441
O 5.104 2.004 -3.429
H 2.328 2.085 -2.981
H 4.857 0.181 -5.563

Harmonic vibrations (cm^-1): 19, 29, 37, 52, 103, 112, 144, 185, 204, 208, 227, 273, 313, 327, 354, 368, 405, 408, 471, 509, 519, 524, 579, 626, 628, 699, 754, 764, 793, 832, 848, 855, 860, 900, 929, 952, 974, 982, 987, 993, 1006, 1016, 1033, 1049, 1101, 1158, 1164, 1172, 1176, 1200, 1205, 1242, 1263, 1306, 1325, 1328, 1333, 1352, 1358, 1374, 1376, 1461, 1463, 1484, 1532, 1616, 1631, 1647, 1667, 1676, 3060, 3142, 3146, 3155, 3163, 3164, 3167, 3174, 3177, 3184, 3190, 3193, 3201, 3211
Zero-point energy: 6.496 eV
Entropy at 298.15 K (vibrations below 60 cm^-1 counted as 60): 532.7 J/(mol K)
Rotational constants (GHz): 2.328, 0.104, 0.101

### CS(=O)(=O)/C=C/C=C\C=C/c1ccccc1, C13H14O2S

30
CS(=O)(=O)/C=C/C=C\C=C/c1ccccc1 C13H14O2S
C 2.240 -0.809 -0.121
C -4.530 2.802 0.979
C -3.682 1.900 1.613
S 4.316 -2.447 -0.595
O 5.684 -2.026 -0.682
H -2.094 0.253 -2.305
C 0.272 0.680 0.145
H -3.744 1.759 2.683
H -5.130 3.642 -0.904
H -0.192 1.457 0.739
H 1.832 -1.284 -1.005
H 0.092 -0.353 -1.756
C -1.722 0.565 -1.336
O 3.574 -2.760 -1.782
H 3.958 -0.818 1.160
C -2.764 1.163 0.874
C 3.441 -1.227 0.302
H -2.135 0.437 1.369
H -3.509 2.327 -2.216
C 4.261 -3.861 0.462
C -0.449 0.240 -1.031
C -2.673 1.323 -0.513
H 4.858 -4.625 -0.032
C -4.466 2.952 -0.403
C 1.488 0.236 0.538
H 4.699 -3.606 1.423
H 3.230 -4.186 0.567
H 1.941 0.682 1.414
C -3.553 2.212 -1.141
H -5.243 3.373 1.556

Harmonic vibrations (cm^-1): 20, 32, 38, 60, 77, 122, 171, 182, 206, 217, 233, 296, 317, 323, 360, 409, 413, 440, 491, 509, 536, 561, 607, 626, 702, 716, 746, 768, 786, 797, 829, 840, 859, 865, 940, 974, 978, 982, 992, 999, 1008, 1014, 1021, 1028, 1050, 1102, 1145, 1171, 1174, 1200, 1207, 1223, 1256, 1281, 1320, 1331, 1352, 1358, 1376, 1402, 1461, 1462, 1468, 1484, 1530, 1599, 1623, 1650, 1662, 1669, 3060, 3153, 3164, 3164, 3176, 3177, 3179, 3182, 3185, 3189, 3193, 3194, 3200, 3210
Zero-point energy: 6.514 eV
Entropy at 298.15 K (vibrations below 60 cm^-1 counted as 60): 528.7 J/(mol K)
Rotational constants (GHz): 1.828, 0.130, 0.126

### CS(=O)(=O)/C=C/C=C\C=C\c1ccccc1, C13H14O2S

30
CS(=O)(=O)/C=C/C=C\C=C\c1ccccc1 C13H14O2S
H -1.111 -1.722 -1.051
C -2.039 -2.090 -0.637
C -1.805 -0.574 1.357
H 1.665 0.757 -0.274
H 1.478 2.385 2.380
H -0.565 1.249 2.794
S 4.115 1.733 -1.103
H 4.485 4.033 -1.457
C -4.431 -3.068 0.392
C 1.968 1.467 0.486
C -3.949 -3.553 -0.817
C -0.640 0.020 1.032
C 1.133 1.665 1.648
C -2.750 -3.059 -1.328
H 3.553 2.821 0.987
H -4.094 -1.721 2.027
C -3.717 -2.097 1.084
O 3.456 0.711 -1.864
H 4.709 3.038 -2.920
H -5.359 -3.445 0.797
C 4.078 3.222 -2.053
H -2.282 -0.280 2.287
H 3.056 3.424 -2.359
O 5.462 1.545 -0.650
H -0.137 -0.251 0.113
C -0.030 1.014 1.881
C 3.129 2.109 0.291
H -2.369 -3.432 -2.268
H -4.498 -4.309 -1.359
C -2.512 -1.593 0.584

Harmonic vibrations (cm^-1): 18, 26, 33, 65, 105, 110, 141, 186, 190, 217, 259, 264, 310, 318, 342, 383, 406, 436, 465, 508, 532, 543, 609, 626, 661, 698, 746, 765, 784, 826, 848, 852, 863, 879, 930, 962, 974, 982, 988, 998, 1007, 1016, 1020, 1046, 1052, 1103, 1165, 1172, 1175, 1202, 1216, 1238, 1269, 1295, 1314, 1340, 1351, 1354, 1363, 1374, 1445, 1461, 1462, 1485, 1532, 1606, 1628, 1648, 1663, 1672, 3060, 3140, 3154, 3164, 3174, 3176, 3177, 3178, 3184, 3188, 3192, 3196, 3202, 3210
Zero-point energy: 6.504 eV
Entropy at 298.15 K (vibrations below 60 cm^-1 counted as 60): 531.8 J/(mol K)
Rotational constants (GHz): 1.108, 0.145, 0.132

### C#Cc1cocc1C, C7H6O

14
C#Cc1cocc1C C7H6O
C 1.345 0.115 -1.245
C -0.446 -1.601 0.726
H 2.136 -0.361 -0.667
C -0.196 1.871 -0.194
H -2.182 0.511 1.880
H -0.242 -3.845 0.988
H 0.083 2.808 -0.639
C 0.258 0.606 -0.353
H 0.963 -0.626 -1.946
C -0.332 -2.795 0.860
H 1.779 0.934 -1.814
C -0.546 -0.198 0.537
C -1.409 0.658 1.149
O -1.211 1.923 0.717

Harmonic vibrations (cm^-1): 121, 126, 168, 257, 302, 453, 507, 574, 606, 609, 658, 668, 690, 768, 813, 892, 1018, 1070, 1078, 1172, 1195, 1252, 1314, 1386, 1428, 1490, 1503, 1582, 1650, 2174, 3045, 3111, 3132, 3281, 3290, 3464
Zero-point energy: 2.904 eV
Entropy at 298.15 K (vibrations below 60 cm^-1 counted as 60): 353.3 J/(mol K)
Rotational constants (GHz): 3.503, 1.902, 1.242

### CN(C)COCCc1ccccc1, C11H17NO

30
CN(C)COCCc1ccccc1 C11H17NO
O -0.446 0.670 1.561
H -3.112 -0.873 0.355
C -1.221 -1.677 -1.390
H 1.502 3.565 -1.165
H -2.427 1.221 1.409
H -1.564 1.027 -0.134
H 2.579 1.170 0.300
H 1.957 1.217 -1.364
C -1.684 0.620 0.872
N 0.677 2.078 0.037
C 1.202 3.419 -0.129
C -0.132 -2.375 0.629
C 1.674 1.082 -0.321
H -2.197 -1.227 1.819
C -1.152 -1.661 0.003
H 0.433 4.151 0.114
H 1.584 -3.638 0.384
C 0.722 -3.097 -1.507
C -0.292 -2.388 -2.142
C -2.118 -0.834 0.805
H 2.079 3.611 0.510
C 0.798 -3.090 -0.118
H -0.425 2.732 1.656
H 1.064 1.853 2.107
H 1.444 -3.653 -2.089
C 0.225 1.888 1.398
H -2.007 -1.125 -1.890
H -0.061 -2.357 1.708
H 1.261 0.084 -0.197
H -0.362 -2.392 -3.221

Harmonic vibrations (cm^-1): 17, 39, 50, 87, 107, 181, 221, 241, 251, 282, 332, 356, 376, 401, 410, 446, 503, 561, 625, 629, 710, 765, 784, 850, 858, 877, 923, 984, 988, 1003, 1018, 1024, 1050, 1054, 1070, 1078, 1096, 1117, 1127, 1164, 1172, 1199, 1203, 1227, 1234, 1254, 1276, 1315, 1331, 1339, 1361, 1373, 1408, 1433, 1441, 1474, 1483, 1489, 1492, 1498, 1510, 1515, 1521, 1525, 1534, 1633, 1654, 2938, 2942, 2958, 2995, 3015, 3046, 3065, 3075, 3087, 3099, 3124, 3141, 3165, 3177, 3186, 3194, 3205
Zero-point energy: 7.189 eV
Entropy at 298.15 K (vibrations below 60 cm^-1 counted as 60): 475.5 J/(mol K)
Rotational constants (GHz): 1.243, 0.512, 0.438